## Conformers of Cc1ccc([C@@H]2N[C@H]2c2ccccc2)cc1, calculated (isolated molecules, atoms numbered as in the SMILES, hydrogens last, ±0.1 kcal/mol)

conformer: shape | ΔE (kcal/mol)
1: C4-C5-C6-N7 -146°; N7-C8-C9-C10 13° | 0.00
2: C4-C5-C6-N7 14°; N7-C8-C9-C10 103° | 1.56